Calculated bonds broken and formed (gas phase, 298.15 K, bond dissociation enthalpies in kJ/mol, ±1.8 kJ/mol):

NCc1ncon1 + [H][H] → c1ncon1 + CN
Broken: C-C in NCc1ncon1 440.7, H-H in [H][H] 435.4
Formed: C-H in c1ncon1 499.1, C-H in CN 387.8
ΔH = 876.1 - 886.9 = -10.8 kJ/mol

NCc1nncs1 + [H][H] → Cc1nncs1 + N
Broken: C-N in NCc1nncs1 314.3, H-H in [H][H] 435.4
Formed: C-H in Cc1nncs1 382.7, N-H in N 448.6
ΔH = 749.7 - 831.3 = -81.6 kJ/mol